# Calculated heats of reaction (isolated molecules, 298.15 K, ±3 kJ/mol)

| reaction | type | reaction enthalpy (kJ/mol) | Gibbs energy of reaction (kJ/mol) | log10 K |
| --- | --- | --- | --- | --- |
| CCOC(=O)NC(Cl)C(C)(C)C + hydrogen chloride (Cl) -> CCOC(=O)NCC(C)(C)C + chlorine (ClCl) | reverse of the chlorination of a saturated carbon | 131.0 | 127.1 | -22.3 |
| C=C(C)C(F)(F)F + hydrogen bromide (Br) -> CC(CBr)C(F)(F)F | reverse of the loss of hydrogen bromide | -69.3 | -24.1 | 4.2 |
| CC(C)N(C)C + CC[N+](=O)[O-] -> CN(C)C(C)(C)C[N+](=O)[O-] + methane (C) | reverse of the exchange of groups with methane | -12.3 | 2.4 | -0.4 |
| CSc1c(N(C=O)NC(N)Cl)cc(C)nc1SCN + hydrogen chloride (Cl) -> CSc1c(N(C=O)NCN)cc(C)nc1SCN + chlorine (ClCl) | reverse of the chlorination of a saturated carbon | 146.4 | 147.1 | -25.8 |
| CC(=O)Nc1cc([N+](=O)[O-])cc([N+](=O)[O-])c1N(C)C + water (O) -> CC(=O)Nc1cccc([N+](=O)[O-])c1N(C)C + nitric acid (O[N+](=O)[O-]) | reverse of the nitration of the aromatic ring with nitric acid | 116.0 | 110.3 | -19.3 |
| CC(=O)P(C)C + O=Cc1ccc(F)cc1 -> CP(C)C(=O)C(=O)c1ccc(F)cc1 + methane (C) | reverse of the exchange of groups with methane | -22.0 | -10.6 | 1.9 |